## Tautomeric equilibria, calculated (isolated molecules, 298.15 K, from a machine-learned potential, ±0.5 kcal/mol)

tautomer A: tautomer B | ΔH (A to B) (kcal/mol) | ΔG (A to B) (kcal/mol)
C[Si](C)(C)C(Cl)CC(N)=O: C[Si](C)(C)C(Cl)C=C(N)O | 22.5 | 22.3
C[Si](C)(C)C(Cl)CC(N)=O: C[Si](C)(C)C(Cl)CC(=N)O | 12.3 | 11.8
CN(C)c1cccc(C(=O)NCC(F)(F)F)c1: CN(C)c1cccc(C(O)=NCC(F)(F)F)c1 | 13.2 | 13.2
CC(=O)N1CCOC(C=O)C1: CC(=O)N1CCOC(=CO)C1 | 5.9 | 6.4
CC(=O)N1CCOC(C=O)C1: C=C(O)N1CCOC(C=O)C1 | 23.1 | 23.6
CC(=O)N1CCOC(C=O)C1: C=C(O)N1CCOC(=CO)C1 | 30.6 | 31.7
O=C(O)c1cccc(O)n1: O=C(O)c1cccc(=O)[nH]1 | 0.8 | 0.5